**Tautomeric equilibria (calculated, isolated molecules, 298.15 K, ±0.5 kcal/mol)**

| tautomer A | tautomer B | ΔH (A to B) (kcal/mol) | ΔG (A to B) (kcal/mol) | B at equilibrium (%) |
| --- | --- | --- | --- | --- |
| C#CCNC(=O)C(C)C=C | C#CCNC(O)=C(C)C=C | 20.3 | 20.9 | <1 |
| C#CCNC(=O)C(C)C=C | C#CCN=C(O)C(C)C=C | 15.3 | 15.9 | <1 |
| CSc1ccc2nc(C(F)(F)F)[nH]c2c1 | CSc1ccc2[nH]c(C(F)(F)F)nc2c1 | -0.7 | -0.4 | 67 |